Calculated heats of reaction (gas phase, 298.15 K, ±2 kJ/mol)

| reaction | ΔH (kJ/mol) |
| --- | --- |
| Oc1cnco1 + O[N+](=O)[O-] → O=[N+]([O-])c1ncc(O)o1 + O | -84.6 |
| Oc1cnco1 + O[N+](=O)[O-] → O=[N+]([O-])c1ncoc1O + O | -132.9 |
| Oc1cnco1 + ClCl → Oc1cnc(Cl)o1 + Cl | -106.1 |
| Oc1cnco1 + ClCl → Oc1ocnc1Cl + Cl | -110.6 |